Calculated electron affinities of radicals (gas phase, 298.15 K, ±3 kJ/mol)

| radical | anion | electron affinity (kJ/mol) |
| --- | --- | --- |
| CC(Cc1ccc(C#N)cc1)OC(=O)[CH]CCO | CC(Cc1ccc(C#N)cc1)OC(=O)[CH-]CCO | 236 |
| CC(Cc1ccc(C#N)cc1)OC(=O)[CH]S(C)=O | CC(Cc1ccc(C#N)cc1)OC(=O)[CH-]S(C)=O | 289 |
| [CH2]S(=O)CC(=O)OC(C)Cc1ccc(C#N)cc1 | [CH2-]S(=O)CC(=O)OC(C)Cc1ccc(C#N)cc1 | 235 |
| CC(Cc1ccc(F)cc1)OC(=O)[CH]C1CO1 | CC(Cc1ccc(F)cc1)OC(=O)[CH-]C1CO1 | 215 |
| CC(Cc1ccc(F)cc1)OC(=O)[CH]S | CC(Cc1ccc(F)cc1)OC(=O)[CH-]S | 183 |
| CC(Cc1ccc(F)cc1)OC(=O)C[S] | CC(Cc1ccc(F)cc1)OC(=O)C[S-] | 261 |
| CC(Cc1ccncc1)OC(=O)[CH]C(C)(C)C | CC(Cc1ccncc1)OC(=O)[CH-]C(C)(C)C | 198 |
| C[CH]C(=O)OC(C)C | C[CH-]C(=O)OC(C)C | 144 |
| C[CH]C(=O)OC(C)CC(C)=O | C[CH-]C(=O)OC(C)CC(C)=O | 178 |
| CCC(=O)OC(C)[CH]C(C)=O | CCC(=O)OC(C)[CH-]C(C)=O | 209 |
| [CH2]C(=O)CC(C)OC(=O)CC | [CH2-]C(=O)CC(C)OC(=O)CC | 201 |